# Calculated bond dissociation enthalpy by substituent (gas phase, 298.15 K, machine-learned potential, ±0.5 kcal/mol)

substituent	molecule	product	bond dissociation enthalpy (kcal/mol)
tert-butyl	CC(C)(C)CC(O)CC(=O)O	CC(C)(C)[CH]C(O)CC(=O)O + [H]	99.6
mercapto	O=C(O)CC(O)CS	O=C(O)CC(O)[CH]S + [H]	95.4
propargyl	C#CCCC(O)CC(=O)O	C#CC[CH]C(O)CC(=O)O + [H]	101.5
vinyl	C=CCC(O)CC(=O)O	C=C[CH]C(O)CC(=O)O + [H]	87.4
chloromethyl	O=C(O)CC(O)CCCl	O=C(O)CC(O)[CH]CCl + [H]	100.3
H	CC(O)CC(=O)O	[CH2]C(O)CC(=O)O + [H]	103.0
carbamoyl	NC(=O)CC(O)CC(=O)O	NC(=O)[CH]C(O)CC(=O)O + [H]	97.4
acetyl	CC(=O)CC(O)CC(=O)O	CC(=O)[CH]C(O)CC(=O)O + [H]	94.8

substituent	molecule	product	bond dissociation enthalpy (kcal/mol)
isopropyl	CC(C)CC(=O)NCO	CC(C)CC(=O)[N]CO + [H]	108.9
acetoxy	CC(=O)OCC(=O)NCO	CC(=O)OCC(=O)[N]CO + [H]	109.6
methyl	CCC(=O)NCO	CCC(=O)[N]CO + [H]	108.1
acetyl	CC(=O)CC(=O)NCO	CC(=O)CC(=O)[N]CO + [H]	111.2
methylthio	CSCC(=O)NCO	CSCC(=O)[N]CO + [H]	109.5
hydroxy	O=C(CO)NCO	O=C(CO)[N]CO + [H]	109.2
cyano	N#CCC(=O)NCO	N#CCC(=O)[N]CO + [H]	111.3
benzyl	O=C(CCc1ccccc1)NCO	O=C(CCc1ccccc1)[N]CO + [H]	108.7

substituent	molecule	product	bond dissociation enthalpy (kcal/mol)
H	C#CCNC	C#C[CH]NC + [H]	81.2
acetyl	C#CCNCC(C)=O	C#C[CH]NCC(C)=O + [H]	80.4
hydroxy	C#CCNCO	C#C[CH]NCO + [H]	82.7
carbamoyl	C#CCNCC(N)=O	C#C[CH]NCC(N)=O + [H]	82.6
acetoxy	C#CCNCOC(C)=O	C#C[CH]NCOC(C)=O + [H]	81.4
hydroxymethyl	C#CCNCCO	C#C[CH]NCCO + [H]	82.4
methyl	C#CCNCC	C#C[CH]NCC + [H]	81.3
trifluoromethyl	C#CCNCC(F)(F)F	C#C[CH]NCC(F)(F)F + [H]	81.9